Computed electron affinities of radicals (isolated molecules, 298.15 K, ±0.5 kcal/mol)

{"radical": "C#CC=CCNC([CH2])=O", "anion": "C#CC=CCNC([CH2-])=O", "electron_affinity_kcal_per_mol": 39.5}
{"radical": "C=CCC(C=C)[N]C=CCO", "anion": "C=CCC(C=C)[N-]C=CCO", "electron_affinity_kcal_per_mol": 42.0}
{"radical": "C=CCC(C=C)NC=CC[O]", "anion": "C=CCC(C=C)NC=CC[O-]", "electron_affinity_kcal_per_mol": 50.4}
{"radical": "CS(=O)(=O)[CH]OC(=O)CC1CC1", "anion": "CS(=O)(=O)[CH-]OC(=O)CC1CC1", "electron_affinity_kcal_per_mol": 50.7}
{"radical": "CS(=O)(=O)COC(=O)[CH]C1CC1", "anion": "CS(=O)(=O)COC(=O)[CH-]C1CC1", "electron_affinity_kcal_per_mol": 52.8}
{"radical": "NC1CCCC([S])O1", "anion": "NC1CCCC([S-])O1", "electron_affinity_kcal_per_mol": 54.8}
{"radical": "[CH2]S(=O)(=O)COC(=O)CC1CC1", "anion": "[CH2-]S(=O)(=O)COC(=O)CC1CC1", "electron_affinity_kcal_per_mol": 57.9}
{"radical": "C#CC=CC[N]C(C)=O", "anion": "C#CC=CC[N-]C(C)=O", "electron_affinity_kcal_per_mol": 69.0}
{"radical": "[C]#CC=CCNC(C)=O", "anion": "[C-]#CC=CCNC(C)=O", "electron_affinity_kcal_per_mol": 82.9}